## Conformers (calculated, isolated molecules, atoms numbered as in the SMILES, hydrogens last, ±0.004 eV)

### CC(=O)c1c(N)nn(B(O)O)c1C=O

{"conformer": "1", "shape": "C1-C2-C4-C5 -1°; C4-C5-N6-H18 -42°; N7-N8-B9-O10 -179°; N8-B9-O10-H20 0°; N8-B9-O11-H21 0°; hydrogen bond O10-H···O14 1.69 Å; hydrogen bond O11-H···N7 2.09 Å", "delta_e_ev": 0.000}
{"conformer": "2", "shape": "C1-C2-C4-C5 -162°; C4-C5-N6-H18 -165°; N7-N8-B9-O10 -178°; N8-B9-O10-H20 -180°; N8-B9-O11-H21 -1°; hydrogen bond N6-H···O3 2.06 Å; hydrogen bond O11-H···N7 2.12 Å", "delta_e_ev": 0.011}
{"conformer": "3", "shape": "C1-C2-C4-C5 7°; C4-C5-N6-H18 40°; N7-N8-B9-O10 -165°; N8-B9-O10-H20 180°; N8-B9-O11-H21 -2°; hydrogen bond O11-H···N7 2.18 Å", "delta_e_ev": 0.269}
{"conformer": "4", "shape": "C1-C2-C4-C5 161°; C4-C5-N6-H18 165°; N7-N8-B9-O10 -10°; N8-B9-O10-H20 178°; N8-B9-O11-H21 178°; hydrogen bond N6-H···O3 2.09 Å", "delta_e_ev": 0.414}

### O=C(OC[SiH3])OCCF

{"conformer": "1", "shape": "O1-C2-O3-C4 0°; C2-O3-C4-Si5 -179°; O1-C2-O6-C7 0°; C2-O6-C7-C8 -80°; O6-C7-C8-F9 -67°", "delta_e_ev": 0.000}
{"conformer": "2", "shape": "O1-C2-O3-C4 0°; C2-O3-C4-Si5 -179°; O1-C2-O6-C7 -1°; C2-O6-C7-C8 -176°; O6-C7-C8-F9 71°", "delta_e_ev": 0.012}
{"conformer": "3", "shape": "O1-C2-O3-C4 -2°; C2-O3-C4-Si5 -85°; O1-C2-O6-C7 1°; C2-O6-C7-C8 80°; O6-C7-C8-F9 67°", "delta_e_ev": 0.017}
{"conformer": "4", "shape": "O1-C2-O3-C4 0°; C2-O3-C4-Si5 -85°; O1-C2-O6-C7 0°; C2-O6-C7-C8 -78°; O6-C7-C8-F9 -66°", "delta_e_ev": 0.020}
{"conformer": "5", "shape": "O1-C2-O3-C4 -1°; C2-O3-C4-Si5 177°; O1-C2-O6-C7 4°; C2-O6-C7-C8 115°; O6-C7-C8-F9 -69°", "delta_e_ev": 0.036}

18
O=C(OC[SiH3])OCCF conformer 1, 0.000 eV
O 1.258 0.703 0.318
C 0.105 0.415 0.127
O -0.387 -0.149 -0.975
C 0.597 -0.420 -1.994
Si -0.304 -1.187 -3.457
O -0.903 0.607 0.976
C -0.525 1.210 2.219
C 0.076 0.215 3.171
F -0.884 -0.698 3.570
H 1.362 -1.086 -1.592
H 1.097 0.509 -2.271
H -0.962 -2.437 -3.043
H 0.704 -1.471 -4.496
H -1.305 -0.239 -3.976
H -1.449 1.609 2.626
H 0.186 2.014 2.036
H 0.440 0.734 4.057
H 0.894 -0.331 2.705

18
O=C(OC[SiH3])OCCF conformer 2, 0.012 eV
O 0.683 0.389 1.553
C 0.220 0.177 0.464
O 0.161 -1.005 -0.148
C 0.713 -2.094 0.620
Si 0.559 -3.658 -0.415
O -0.321 1.088 -0.345
C -0.335 2.411 0.198
C -1.047 3.293 -0.782
F -2.398 3.001 -0.797
H 0.174 -2.181 1.564
H 1.752 -1.873 0.867
H 1.316 -3.507 -1.670
H 1.125 -4.764 0.379
H -0.858 -3.928 -0.712
H 0.688 2.759 0.342
H -0.843 2.409 1.161
H -0.660 3.146 -1.789
H -0.929 4.336 -0.489

18
O=C(OC[SiH3])OCCF conformer 3, 0.017 eV
O -0.943 0.841 0.248
C 0.064 0.656 -0.388
O 0.144 0.073 -1.579
C -1.117 -0.402 -2.107
Si -1.521 -2.132 -1.464
O 1.297 1.006 -0.019
C 1.377 1.637 1.263
C 1.333 0.639 2.386
F 2.471 -0.148 2.364
H -0.978 -0.412 -3.185
H -1.904 0.309 -1.862
H -1.515 -2.137 0.008
H -2.855 -2.505 -1.973
H -0.515 -3.084 -1.966
H 0.562 2.349 1.378
H 2.331 2.156 1.258
H 0.466 -0.012 2.300
H 1.303 1.166 3.339

18
O=C(OC[SiH3])OCCF conformer 4, 0.020 eV
O 0.682 0.212 -0.747
C -0.030 -0.008 0.200
O -0.577 -1.177 0.514
C -0.269 -2.257 -0.399
Si -1.447 -2.280 -1.875
O -0.406 0.881 1.118
C 0.116 2.200 0.923
C 1.547 2.318 1.370
F 1.631 2.154 2.741
H -0.381 -3.159 0.198
H 0.769 -2.177 -0.718
H -2.820 -2.506 -1.388
H -1.046 -3.393 -2.756
H -1.382 -1.002 -2.601
H 0.040 2.477 -0.127
H -0.519 2.840 1.527
H 2.172 1.565 0.896
H 1.920 3.312 1.124

### NS(=O)(=O)[C@H]1C[C@H]1Sc1ccsn1

{"conformer": "1", "shape": "H14-N1-S2-O3 -43°; N1-S2-C5-C6 -163°; C6-C7-S8-C9 152°; C7-S8-C9-C10 163°; hydrogen bond N1-H···N13 2.14 Å", "delta_e_ev": 0.000}
{"conformer": "2", "shape": "H14-N1-S2-O3 132°; N1-S2-C5-C6 103°; C6-C7-S8-C9 155°; C7-S8-C9-C10 -166°", "delta_e_ev": 0.037}
{"conformer": "3", "shape": "H14-N1-S2-O3 124°; N1-S2-C5-C6 -132°; C6-C7-S8-C9 -73°; C7-S8-C9-C10 176°", "delta_e_ev": 0.042}
{"conformer": "4", "shape": "H14-N1-S2-O3 17°; N1-S2-C5-C6 -16°; C6-C7-S8-C9 157°; C7-S8-C9-C10 -167°", "delta_e_ev": 0.042}
{"conformer": "5", "shape": "H14-N1-S2-O3 -49°; N1-S2-C5-C6 -136°; C6-C7-S8-C9 -87°; C7-S8-C9-C10 178°", "delta_e_ev": 0.066}

### NS(=O)(=O)[C@H]1C[C@@H]1Sc1ccsn1

{"conformer": "1", "shape": "H14-N1-S2-O3 161°; N1-S2-C5-C6 -149°; C6-C7-S8-C9 -155°; C7-S8-C9-C10 -176°; hydrogen bond N1-H···N13 2.20 Å", "delta_e_ev": 0.000}
{"conformer": "2", "shape": "H14-N1-S2-O3 -51°; N1-S2-C5-C6 -155°; C6-C7-S8-C9 -156°; C7-S8-C9-C10 -179°; hydrogen bond N1-H···N13 2.29 Å", "delta_e_ev": 0.056}
{"conformer": "3", "shape": "H14-N1-S2-O3 -138°; N1-S2-C5-C6 -150°; C6-C7-S8-C9 78°; C7-S8-C9-C10 -178°", "delta_e_ev": 0.155}
{"conformer": "4", "shape": "H14-N1-S2-O3 -124°; N1-S2-C5-C6 85°; C6-C7-S8-C9 78°; C7-S8-C9-C10 -179°", "delta_e_ev": 0.163}
{"conformer": "5", "shape": "H14-N1-S2-O3 3°; N1-S2-C5-C6 78°; C6-C7-S8-C9 -150°; C7-S8-C9-C10 176°", "delta_e_ev": 0.169}

### CC(=O)CCC(=O)O[C@H](C)CF

{"conformer": "1", "shape": "C1-C2-C4-C5 -168°; C2-C4-C5-C6 54°; C4-C5-C6-O7 -148°; C5-C6-O8-C9 -171°; C6-O8-C9-C10 -152°", "delta_e_ev": 0.000}
{"conformer": "2", "shape": "C1-C2-C4-C5 158°; C2-C4-C5-C6 -67°; C4-C5-C6-O7 -7°; C5-C6-O8-C9 -179°; C6-O8-C9-C10 -84°", "delta_e_ev": 0.014}
{"conformer": "3", "shape": "C1-C2-C4-C5 -151°; C2-C4-C5-C6 65°; C4-C5-C6-O7 179°; C5-C6-O8-C9 -177°; C6-O8-C9-C10 -88°", "delta_e_ev": 0.019}
{"conformer": "4", "shape": "C1-C2-C4-C5 144°; C2-C4-C5-C6 -76°; C4-C5-C6-O7 -145°; C5-C6-O8-C9 -179°; C6-O8-C9-C10 -81°", "delta_e_ev": 0.034}
{"conformer": "5", "shape": "C1-C2-C4-C5 178°; C2-C4-C5-C6 179°; C4-C5-C6-O7 -4°; C5-C6-O8-C9 180°; C6-O8-C9-C10 -158°", "delta_e_ev": 0.046}

### CS[C@]1(O)COC[C@]2(CO[C@]34CNCC[C@H]3CCS4)NCN[C@@H]21

{"conformer": "1", "shape": "C1-S2-C3-O4 48°; S2-C3-O4-H27 -162°; C7-C8-C9-O10 168°; C8-C9-O10-C11 -165°; C9-O10-C11-C12 -67°; S2 on C3 equatorial; O4 on C3 axial; C9 on C8 axial; N20 on C8 equatorial; N22 on C23 axial; O10 on C11 equatorial; S19 on C11 axial; C17 on C16 equatorial", "delta_e_ev": 0.000}
{"conformer": "2", "shape": "C1-S2-C3-O4 -49°; S2-C3-O4-H27 -168°; C7-C8-C9-O10 166°; C8-C9-O10-C11 -164°; C9-O10-C11-C12 -66°; S2 on C3 equatorial; O4 on C3 axial; C9 on C8 axial; N20 on C8 equatorial; N22 on C23 axial; O10 on C11 equatorial; S19 on C11 axial; C17 on C16 equatorial", "delta_e_ev": 0.011}
{"conformer": "3", "shape": "C1-S2-C3-O4 -57°; S2-C3-O4-H27 -58°; C7-C8-C9-O10 -175°; C8-C9-O10-C11 -160°; C9-O10-C11-C12 75°; S2 on C3 equatorial; O4 on C3 axial; C9 on C8 axial; N20 on C8 equatorial; N22 on C23 axial; O10 on C11 equatorial; S19 on C11 axial; C17 on C16 equatorial; hydrogen bond N20-H···O10 2.23 Å", "delta_e_ev": 0.135}
{"conformer": "4", "shape": "C1-S2-C3-O4 -47°; S2-C3-O4-H27 176°; C7-C8-C9-O10 57°; C8-C9-O10-C11 165°; C9-O10-C11-C12 -173°; S2 on C3 equatorial; O4 on C3 axial; C9 on C8 axial; N20 on C8 equatorial; N22 on C23 axial; O10 on C11 equatorial; S19 on C11 axial; C17 on C16 equatorial; hydrogen bond O4-H···O10 1.81 Å", "delta_e_ev": 0.223}
{"conformer": "5", "shape": "C1-S2-C3-O4 -47°; S2-C3-O4-H27 -175°; C7-C8-C9-O10 52°; C8-C9-O10-C11 -178°; C9-O10-C11-C12 76°; S2 on C3 equatorial; O4 on C3 axial; C9 on C8 axial; N20 on C8 equatorial; N22 on C23 axial; O10 on C11 equatorial; S19 on C11 axial; C17 on C16 equatorial; hydrogen bond O4-H···O10 1.87 Å", "delta_e_ev": 0.233}